## Calculated isomers (gas phase, 298.15 K)

### C5H10F2N2 (±0.4 kcal/mol)

isomer	ΔH relative to the lowest isomer listed (kcal/mol)
FC(F)[C@H]1CCNCN1	0.0
FC(F)C1NCCCN1	1.1
CN(C)C(=N)CC(F)F	4.4
C/N=C(/CN)CC(F)F	8.8
CN(/C=C/C(F)F)CN	14.0
CN(C)C/N=C/C(F)F	22.2
CN(C)[C@H]1N[C@@H]1C(F)F	28.9
CN(C)[N@]1C[C@H]1C(F)F	47.8

### C6H11P (±0.17 kcal/mol)

isomer	ΔH relative to the lowest isomer listed (kcal/mol)
P/C=C/C1CCC1	0.0
P/C=C\C1CCC1	0.8

### C10H14N4O5 (±0.8 kcal/mol)

isomer	ΔH relative to the lowest isomer listed (kcal/mol)
CN(C)c1cncc(N[C@H](OCC(=O)O)C(=O)O)n1	0.0
COC(=O)[C@H]1C[C@@H](OC(=O)c2ncn[nH]2)O[C@H](N)C1	0.6
CC(=O)N[C@H](O)[C@@H](NO)OC(=O)c1cnc(C)nc1	22.1
COC(=O)[C@H]1CN(CNC#N)[C@@](C(C)=O)([N+](=O)[O-])C1	83.4
CNc1c([N+](=O)[O-])cc(O)c(N(C)C[N+](=O)[O-])c1C	141.1